# Reaction thermochemistry, calculated (isolated molecules, 298.15 K, ±3 kJ/mol)

reaction	type	ΔH (kJ/mol)	ΔG (kJ/mol)
C#Cc1nc2ccc(OC)cc2cc1N + hydrogen, [H][H] = C=Cc1nc2ccc(OC)cc2cc1N	hydrogenation of the C#C bond to C=C	-170.9	-133.9
C#Cc1nc[nH]c1OC + chlorine, ClCl = C#Cc1nc[nH]c1OCCl + hydrogen chloride, Cl	chlorination of a saturated carbon	-124.7	-121.8
C#Cc1ncc(C(=O)O)c2[nH]c(C#N)nc12 + methylamine, CN = C#Cc1ncc(C(=O)NC)c2[nH]c(C#N)nc12 + water, O	condensation of the acid with methylamine	-33.6	-32.2
C#Cc1ncc(N(C)CC#N)nc1C + methane, C = C#Cc1ncc(N(C)C)nc1C + acetonitrile, CC#N	exchange of groups with methane	1.1	-7.4